# Bond dissociation enthalpy by substituent (calculated, isolated molecules, 298.15 K, from a machine-learned potential, ±2 kJ/mol)

substituent	molecule	product	bond dissociation enthalpy (kJ/mol)
acetyl	CC(=O)CC(=O)c1cccc(F)c1	CC(=O)CC(=O)c1[c]c(F)ccc1 + [H]	483.9
acetamido	CC(=O)NCC(=O)c1cccc(F)c1	CC(=O)NCC(=O)c1[c]c(F)ccc1 + [H]	481.9
mercapto	O=C(CS)c1cccc(F)c1	O=C(CS)c1[c]c(F)ccc1 + [H]	477.9
methylthio	CSCC(=O)c1cccc(F)c1	CSCC(=O)c1[c]c(F)ccc1 + [H]	477.8
cyclopropyl	O=C(CC1CC1)c1cccc(F)c1	O=C(CC1CC1)c1[c]c(F)ccc1 + [H]	478.2
amino	NCC(=O)c1cccc(F)c1	NCC(=O)c1[c]c(F)ccc1 + [H]	478.3
acetoxy	CC(=O)OCC(=O)c1cccc(F)c1	CC(=O)OCC(=O)c1[c]c(F)ccc1 + [H]	478.5
benzyl	O=C(CCc1ccccc1)c1cccc(F)c1	O=C(CCc1ccccc1)c1[c]c(F)ccc1 + [H]	478.5
trifluoromethyl	O=C(CC(F)(F)F)c1cccc(F)c1	O=C(CC(F)(F)F)c1[c]c(F)ccc1 + [H]	478.8
bromo	O=C(CBr)c1cccc(F)c1	O=C(CBr)c1[c]c(F)ccc1 + [H]	480.0
hydroxy	O=C(CO)c1cccc(F)c1	O=C(CO)c1[c]c(F)ccc1 + [H]	480.6
carboxy	O=C(O)CC(=O)c1cccc(F)c1	O=C(O)CC(=O)c1[c]c(F)ccc1 + [H]	480.6
methoxycarbonyl	COC(=O)CC(=O)c1cccc(F)c1	COC(=O)CC(=O)c1[c]c(F)ccc1 + [H]	481.1
ethynyl	C#CCC(=O)c1cccc(F)c1	C#CCC(=O)c1[c]c(F)ccc1 + [H]	480.3
cyano	N#CCC(=O)c1cccc(F)c1	N#CCC(=O)c1[c]c(F)ccc1 + [H]	479.3
methoxy	COCC(=O)c1cccc(F)c1	COCC(=O)c1[c]c(F)ccc1 + [H]	479.0
tert-butyl	CC(C)(C)CC(=O)c1cccc(F)c1	CC(C)(C)CC(=O)c1[c]c(F)ccc1 + [H]	477.0
H	CC(=O)c1cccc(F)c1	CC(=O)c1[c]c(F)ccc1 + [H]	479.1
methyl	CCC(=O)c1cccc(F)c1	CCC(=O)c1[c]c(F)ccc1 + [H]	478.4
dimethylamino	CN(C)CC(=O)c1cccc(F)c1	CN(C)CC(=O)c1[c]c(F)ccc1 + [H]	471.3